# Calculated effects of one substituent (gas phase, 298.15 K, from a machine-learned potential, ±0.02 eV)

## Bond dissociation enthalpy

substituent: molecule; product; bond dissociation enthalpy (eV)
silyl: CC(F)[SiH3]; [CH2]C(F)[SiH3] + [H]; 4.351
dimethylphosphino: CC(F)P(C)C; [CH2]C(F)P(C)C + [H]; 4.397
bromo: CC(F)Br; [CH2]C(F)Br + [H]; 4.398
mercapto: CC(F)S; [CH2]C(F)S + [H]; 4.428
dimethylamino: CC(F)N(C)C; [CH2]C(F)N(C)C + [H]; 4.448
acetyl: CC(=O)C(C)F; [CH2]C(F)C(C)=O + [H]; 4.459
H: CCF; [CH2]CF + [H]; 4.463
isopropenyl: C=C(C)C(C)F; [CH2]C(F)C(=C)C + [H]; 4.463
formyl: CC(F)C=O; [CH2]C(F)C=O + [H]; 4.464
chloro: CC(F)Cl; [CH2]C(F)Cl + [H]; 4.472
2-oxopropyl: CC(=O)CC(C)F; [CH2]C(F)CC(C)=O + [H]; 4.472
vinyl: C=CC(C)F; [CH2]C(F)C=C + [H]; 4.473
carbamoyl: CC(F)C(N)=O; [CH2]C(F)C(N)=O + [H]; 4.473
fluoromethyl: CC(F)CF; [CH2]C(F)CF + [H]; 4.475
benzyl: CC(F)Cc1ccccc1; [CH2]C(F)Cc1ccccc1 + [H]; 4.475
methyl: CC(C)F; [CH2]C(C)F + [H]; 4.475
propargyl: C#CCC(C)F; C#CCC([CH2])F + [H]; 4.479
methoxymethyl: COCC(C)F; [CH2]C(F)COC + [H]; 4.480
4-aminophenyl: CC(F)c1ccc(N)cc1; [CH2]C(F)c1ccc(N)cc1 + [H]; 4.480
carboxymethyl: CC(F)CC(=O)O; [CH2]C(F)CC(=O)O + [H]; 4.480
methoxycarbonyl: COC(=O)C(C)F; [CH2]C(F)C(=O)OC + [H]; 4.481
4-methylphenyl: Cc1ccc(C(C)F)cc1; [CH2]C(F)c1ccc(C)cc1 + [H]; 4.482
carboxy: CC(F)C(=O)O; [CH2]C(F)C(=O)O + [H]; 4.484
phenyl: CC(F)c1ccccc1; [CH2]C(F)c1ccccc1 + [H]; 4.485
4-fluorophenyl: CC(F)c1ccc(F)cc1; [CH2]C(F)c1ccc(F)cc1 + [H]; 4.486
allyl: C=CCC(C)F; [CH2]C(F)CC=C + [H]; 4.487
amino: CC(N)F; [CH2]C(N)F + [H]; 4.487
cyanomethyl: CC(F)CC#N; [CH2]C(F)CC#N + [H]; 4.493
4-cyanophenyl: CC(F)c1ccc(C#N)cc1; [CH2]C(F)c1ccc(C#N)cc1 + [H]; 4.494
4-(trifluoromethyl)phenyl: CC(F)c1ccc(C(F)(F)F)cc1; [CH2]C(F)c1ccc(C(F)(F)F)cc1 + [H]; 4.495
difluoromethyl: CC(F)C(F)F; [CH2]C(F)C(F)F + [H]; 4.495
4-pyridyl: CC(F)c1ccncc1; [CH2]C(F)c1ccncc1 + [H]; 4.496
propynyl: CC#CC(C)F; [CH2]C(F)C#CC + [H]; 4.503
ethynyl: C#CC(C)F; C#CC([CH2])F + [H]; 4.508
methoxy: COC(C)F; [CH2]C(F)OC + [H]; 4.522
cyano: CC(F)C#N; [CH2]C(F)C#N + [H]; 4.527
phenoxy: CC(F)Oc1ccccc1; [CH2]C(F)Oc1ccccc1 + [H]; 4.531
acetoxy: CC(=O)OC(C)F; [CH2]C(F)OC(C)=O + [H]; 4.536
fluoro: CC(F)F; [CH2]C(F)F + [H]; 4.550
trifluoromethoxy: CC(F)OC(F)(F)F; [CH2]C(F)OC(F)(F)F + [H]; 4.558

trimethylsilyl: CC(=O)OOC[Si](C)(C)C; CC([O])=O + C[Si](C)(C)C[O]; 1.249
dimethylphosphino: CC(=O)OOCP(C)C; CC([O])=O + CP(C)C[O]; 1.287
fluoro: CC(=O)OOCF; CC([O])=O + [O]CF; 1.408
chloro: CC(=O)OOCCl; CC([O])=O + [O]CCl; 1.464
trifluoromethoxy: CC(=O)OOCOC(F)(F)F; CC([O])=O + [O]COC(F)(F)F; 1.478
dihydroxyboryl: CC(=O)OOCB(O)O; CC([O])=O + [O]CB(O)O; 1.513
acetoxy: CC(=O)OCOOC(C)=O; CC(=O)OC[O] + CC([O])=O; 1.534
phenoxy: CC(=O)OOCOc1ccccc1; CC([O])=O + [O]COc1ccccc1; 1.537
mercapto: CC(=O)OOCS; CC([O])=O + [O]CS; 1.540
propargyl: C#CCCOOC(C)=O; C#CCC[O] + CC([O])=O; 1.549
cyclobutyl: CC(=O)OOCC1CCC1; CC([O])=O + [O]CC1CCC1; 1.556
H: COOC(C)=O; C[O] + CC([O])=O; 1.565
hydroxy: CC(=O)OOCO; CC([O])=O + [O]CO; 1.566
isopropyl: CC(=O)OOCC(C)C; CC([O])=O + CC(C)C[O]; 1.567
propynyl: CC#CCOOC(C)=O; CC#CC[O] + CC([O])=O; 1.571
ethyl: CCCOOC(C)=O; CCC[O] + CC([O])=O; 1.571
ethynyl: C#CCOOC(C)=O; C#CC[O] + CC([O])=O; 1.573
allyl: C=CCCOOC(C)=O; C=CCC[O] + CC([O])=O; 1.578
4-pyridyl: CC(=O)OOCc1ccncc1; CC([O])=O + [O]Cc1ccncc1; 1.584
4-nitrophenyl: CC(=O)OOCc1ccc([N+](=O)[O-])cc1; CC([O])=O + [O]Cc1ccc([N+](=O)[O-])cc1; 1.592
4-cyanophenyl: CC(=O)OOCc1ccc(C#N)cc1; CC([O])=O + N#Cc1ccc(C[O])cc1; 1.593
4-(trifluoromethyl)phenyl: CC(=O)OOCc1ccc(C(F)(F)F)cc1; CC([O])=O + [O]Cc1ccc(C(F)(F)F)cc1; 1.594
cyano: CC(=O)OOCC#N; CC([O])=O + N#CC[O]; 1.595
4-chlorophenyl: CC(=O)OOCc1ccc(Cl)cc1; CC([O])=O + [O]Cc1ccc(Cl)cc1; 1.599
4-methylphenyl: CC(=O)OOCc1ccc(C)cc1; CC([O])=O + Cc1ccc(C[O])cc1; 1.599
carbamoyl: CC(=O)OOCC(N)=O; CC([O])=O + NC(=O)C[O]; 1.601
4-fluorophenyl: CC(=O)OOCc1ccc(F)cc1; CC([O])=O + [O]Cc1ccc(F)cc1; 1.602
carboxymethyl: CC(=O)OOCCC(=O)O; CC([O])=O + [O]CCC(=O)O; 1.608
4-methoxyphenyl: COc1ccc(COOC(C)=O)cc1; COc1ccc(C[O])cc1 + CC([O])=O; 1.609
methoxycarbonyl: COC(=O)COOC(C)=O; COC(=O)C[O] + CC([O])=O; 1.610
2-furyl: CC(=O)OOCc1ccco1; CC([O])=O + [O]Cc1ccco1; 1.610
isopropenyl: C=C(C)COOC(C)=O; C=C(C)C[O] + CC([O])=O; 1.617
methoxymethyl: COCCOOC(C)=O; COCC[O] + CC([O])=O; 1.617
cyanomethyl: CC(=O)OOCCC#N; CC([O])=O + N#CCC[O]; 1.620
2-thienyl: CC(=O)OOCc1cccs1; CC([O])=O + [O]Cc1cccs1; 1.624
oxiranyl: CC(=O)OOCC1CO1; CC([O])=O + [O]CC1CO1; 1.635
methylsulfonyl: CC(=O)OOCS(C)(=O)=O; CC([O])=O + CS(=O)(=O)C[O]; 1.676
acetamido: CC(=O)NCOOC(C)=O; CC(=O)NC[O] + CC([O])=O; 1.678
hydroxymethyl: CC(=O)OOCCO; CC([O])=O + [O]CCO; 1.686
2-hydroxyethyl: CC(=O)OOCCCO; CC([O])=O + [O]CCCO; 1.693

## Proton affinity

substituent: molecule; product; proton affinity (eV)
cyano: CCc1cnc(C#N)cn1; CCc1c[nH+]c(C#N)cn1; 8.726
nitro: CCc1cnc([N+](=O)[O-])cn1; CCc1c[nH+]c([N+](=O)[O-])cn1; 8.733
fluoro: CCc1cnc(F)cn1; CCc1c[nH+]c(F)cn1; 8.828
trifluoromethyl: CCc1cnc(C(F)(F)F)cn1; CCc1c[nH+]c(C(F)(F)F)cn1; 8.875
chloro: CCc1cnc(Cl)cn1; CCc1c[nH+]c(Cl)cn1; 9.037
methylsulfonyl: CCc1cnc(S(C)(=O)=O)cn1; CCc1c[nH+]c(S(C)(=O)=O)cn1; 9.054
bromo: CCc1cnc(Br)cn1; CCc1c[nH+]c(Br)cn1; 9.083
formyl: CCc1cnc(C=O)cn1; CCc1c[nH+]c(C=O)cn1; 9.147
hydroxy: CCc1cnc(O)cn1; CCc1c[nH+]c(O)cn1; 9.157
carboxy: CCc1cnc(C(=O)O)cn1; CCc1c[nH+]c(C(=O)O)cn1; 9.205
mercapto: CCc1cnc(S)cn1; CCc1c[nH+]c(S)cn1; 9.252
carbamoyl: CCc1cnc(C(N)=O)cn1; CCc1c[nH+]c(C(N)=O)cn1; 9.275
H: CCc1cnccn1; CCc1c[nH+]ccn1; 9.299
ethynyl: C#Cc1cnc(CC)cn1; C#Cc1cnc(CC)c[nH+]1; 9.341
acetyl: CCc1cnc(C(C)=O)cn1; CCc1c[nH+]c(C(C)=O)cn1; 9.347
methoxy: CCc1cnc(OC)cn1; CCc1c[nH+]c(OC)cn1; 9.356
methylthio: CCc1cnc(SC)cn1; CCc1c[nH+]c(SC)cn1; 9.414
vinyl: C=Cc1cnc(CC)cn1; C=Cc1cnc(CC)c[nH+]1; 9.453
acetoxy: CCc1cnc(OC(C)=O)cn1; CCc1c[nH+]c(OC(C)=O)cn1; 9.457
methoxycarbonyl: CCc1cnc(C(=O)OC)cn1; CCc1c[nH+]c(C(=O)OC)cn1; 9.468
amino: CCc1cnc(N)cn1; CCc1c[nH+]c(N)cn1; 9.527
cyclopropyl: CCc1cnc(C2CC2)cn1; CCc1c[nH+]c(C2CC2)cn1; 9.550
isopropyl: CCc1cnc(C(C)C)cn1; CCc1c[nH+]c(C(C)C)cn1; 9.569
hydroxymethyl: CCc1cnc(CO)cn1; CCc1c[nH+]c(CO)cn1; 9.585
phenyl: CCc1cnc(-c2ccccc2)cn1; CCc1c[nH+]c(-c2ccccc2)cn1; 9.610
tert-butyl: CCc1cnc(C(C)(C)C)cn1; CCc1c[nH+]c(C(C)(C)C)cn1; 9.647
acetamido: CCc1cnc(NC(C)=O)cn1; CCc1c[nH+]c(NC(C)=O)cn1; 9.692
benzyl: CCc1cnc(Cc2ccccc2)cn1; CCc1c[nH+]c(Cc2ccccc2)cn1; 9.752
dimethylamino: CCc1cnc(N(C)C)cn1; CCc1c[nH+]c(N(C)C)cn1; 9.823
aminomethyl: CCc1cnc(CN)cn1; CCc1c[nH+]c(CN)cn1; 9.860